# Geometry (calculated, isolated molecules, Å, at the energy minimum)

25
C10H11NO3
C 1.46 -1.00 -0.46
H -1.65 3.15 0.08
H -1.86 -1.59 0.05
C -2.54 2.54 -0.07
C 0.43 -1.74 1.74
H -0.20 0.98 0.13
C -1.10 0.42 -0.13
C 0.36 -1.73 0.19
H 2.93 -0.45 1.03
H -2.73 2.51 -1.14
C -2.30 1.15 0.44
H -3.39 2.99 0.45
C 2.60 -0.43 0.01
C 3.26 0.14 -1.13
H -1.36 -0.86 2.60
O -3.01 0.64 1.28
O 1.36 -0.82 -1.81
N -0.77 -1.11 1.83
C -1.00 -1.00 0.39
H 4.19 0.68 -1.15
H 2.54 0.10 -3.25
C 2.47 -0.12 -2.20
H 0.24 -2.73 -0.22
O 1.22 -2.13 2.56
H -1.16 0.43 -1.22
SMILES: CC(=O)C[C@@H]1NC(=O)[C@@H]1c1ccco1

27
C11H12N2O2
O 2.96 0.98 1.76
C -0.19 0.17 2.32
C -2.66 1.17 1.78
H -0.35 -3.17 -1.93
O 1.71 -1.13 -2.87
H -0.87 -0.06 -1.52
H 0.20 -3.00 -3.61
C 0.63 -1.33 -2.36
C -1.58 1.59 1.01
N 2.35 0.27 -0.41
N -2.55 0.29 2.78
C 0.85 1.46 0.42
C 1.06 0.69 -0.94
C -0.24 -2.48 -2.77
H -1.73 2.31 0.22
H -1.24 -2.13 -3.02
H 3.11 -0.23 -0.85
C 2.24 0.90 0.79
C 0.11 -0.44 -1.24
H -1.26 -0.89 3.85
H 0.77 -0.24 2.59
C -1.34 -0.19 3.03
H -3.65 1.56 1.59
H 1.15 1.35 -1.80
C -0.31 1.07 1.27
H 0.89 2.54 0.27
H -0.05 -1.06 -0.36
SMILES: CC(=O)C[C@@H]1NC(=O)[C@@H]1c1ccncc1